Calculated heats of reaction (gas phase, 298.15 K, ±0.7 kcal/mol):

| reaction | type | heat of reaction (kcal/mol) |
| --- | --- | --- |
| O=C(CCO)C(=O)Cc1ccccc1 + [H][H] -> O=C(Cc1ccccc1)C(O)CCO | hydrogenation of the C=O bond | -19.3 |
| O=C(CCO)C(=O)Cc1ccccc1 + CN -> CN=C(Cc1ccccc1)C(=O)CCO + O | imine formation with methylamine | -2.4 |
| NCCNC(=O)c1cccc(Cl)c1 + C -> CCN + CNC(=O)c1cccc(Cl)c1 | exchange of groups with methane | 6.7 |
| NCCNC(=O)c1cccc(Cl)c1 + O[N+](=O)[O-] -> NCCNC(=O)c1cccc(Cl)c1[N+](=O)[O-] + O | nitration of the aromatic ring with nitric acid | -20.8 |
| CC(=O)CCC(N)O + ClCl -> CC(=O)CCC(N)(O)Cl + Cl | chlorination of a saturated carbon | -37.9 |
| CC(=O)CCC(N)O + CO -> COC(C)(O)CCC(N)O | addition of methanol to the carbonyl group | -9.5 |
| CC(=O)Nc1ccc2ccc(C(=O)O)cc2n1 + O[N+](=O)[O-] -> CC(=O)Nc1nc2cc(C(=O)O)ccc2cc1[N+](=O)[O-] + O | nitration of the aromatic ring with nitric acid | -22.0 |
| CC(=O)Nc1ccc2ccc(C(=O)O)cc2n1 + ClCl -> CC(=O)Nc1ccc2c(Cl)cc(C(=O)O)cc2n1 + Cl | chlorination of the aromatic ring | -28.7 |
| COc1cc(CO)n[nH]1 + C -> CO + COc1cc(C)n[nH]1 | exchange of groups with methane | 5.0 |
| COc1cc(CO)n[nH]1 + ClCl -> COc1[nH]nc(CO)c1Cl + Cl | chlorination of the aromatic ring | -23.7 |
| CC(=O)Oc1cnc(C2CC2)nc1 + [H][H] -> CCCc1ncc(OC(C)=O)cn1 | opening of the three-membered ring with hydrogen | -34.0 |
| CC(=O)Oc1cnc(C2CC2)nc1 + [H][H] -> CC(=O)Oc1cnc(C(C)C)nc1 | opening of the three-membered ring with hydrogen | -35.4 |
| CS(=O)(=O)C(O)Cc1ccc(C(F)(F)F)cc1 + ClCl -> O=S(=O)(CCl)C(O)Cc1ccc(C(F)(F)F)cc1 + Cl | chlorination of a saturated carbon | -22.8 |
| CS(=O)(=O)C(O)Cc1ccc(C(F)(F)F)cc1 + O[N+](=O)[O-] -> CS(=O)(=O)C(O)Cc1ccc(C(F)(F)F)c([N+](=O)[O-])c1 + O | nitration of the aromatic ring with nitric acid | -21.9 |
| CSc1ccc(O)cc1 + ClCl -> Oc1ccc(SCCl)cc1 + Cl | chlorination of a saturated carbon | -27.8 |
| CSc1ccc(O)cc1 + O[N+](=O)[O-] -> CSc1ccc(O)cc1[N+](=O)[O-] + O | nitration of the aromatic ring with nitric acid | -25.9 |